# Conformers, computed (gas phase, atoms numbered as in the SMILES, hydrogens last, machine-learned potential, ±0.004 eV)

## CN(C)c1ccnc([N+](=O)[O-])n1

conformer	shape	relative energy (eV)
1	C1-N2-C4-C5 -171°; N7-C8-N9-O10 -50°	0.000
2	C1-N2-C4-C5 -174°; N7-C8-N9-O10 50°	0.001

## COC(=O)c1ccnc(C(N)=O)n1

conformer	shape	relative energy (eV)
1	C1-O2-C3-O4 0°; O2-C3-C5-C6 -180°; N8-C9-C10-N11 180°; C9-C10-N11-H19 0°	0.000
2	C1-O2-C3-O4 0°; O2-C3-C5-C6 180°; N8-C9-C10-N11 0°; C9-C10-N11-H19 -180°	0.018
3	C1-O2-C3-O4 0°; O2-C3-C5-C6 0°; N8-C9-C10-N11 -179°; C9-C10-N11-H19 -179°	0.031
4	C1-O2-C3-O4 0°; O2-C3-C5-C6 1°; N8-C9-C10-N11 -1°; C9-C10-N11-H19 1°	0.101

## COC(=O)c1ccnc(C)n1

conformer	shape	relative energy (eV)
1	C1-O2-C3-O4 0°; O2-C3-C5-C6 180°	0.000
2	C1-O2-C3-O4 0°; O2-C3-C5-C6 0°	0.052
3	C1-O2-C3-O4 0°; O2-C3-C5-C6 0°	0.101
4	C1-O2-C3-O4 -168°; O2-C3-C5-C6 -143°	0.323

## COC(=O)c1ccnc(C=O)n1

conformer	shape	relative energy (eV)
1	C1-O2-C3-O4 0°; O2-C3-C5-C6 179°; N8-C9-C10-O11 -1°	0.000
2	C1-O2-C3-O4 0°; O2-C3-C5-C6 1°; N8-C9-C10-O11 0°	0.052
3	C1-O2-C3-O4 -168°; O2-C3-C5-C6 -151°; N8-C9-C10-O11 175°	0.303

## COC(=O)c1ccnc(CN)n1

conformer	shape	relative energy (eV)
1	C1-O2-C3-O4 0°; O2-C3-C5-C6 -180°; N8-C9-C10-N11 -153°; C9-C10-N11-H20 66°	0.000
2	C1-O2-C3-O4 0°; O2-C3-C5-C6 179°; N8-C9-C10-N11 34°; C9-C10-N11-H20 -50°	0.009
3	C1-O2-C3-O4 -1°; O2-C3-C5-C6 178°; N8-C9-C10-N11 151°; C9-C10-N11-H20 47°	0.027
4	C1-O2-C3-O4 0°; O2-C3-C5-C6 -179°; N8-C9-C10-N11 32°; C9-C10-N11-H20 -168°	0.036
5	C1-O2-C3-O4 0°; O2-C3-C5-C6 0°; N8-C9-C10-N11 159°; C9-C10-N11-H20 48°	0.044

## COC(=O)c1ccnc(S(C)(=O)=O)n1

conformer	shape	relative energy (eV)
1	C1-O2-C3-O4 0°; O2-C3-C5-C6 -180°; N8-C9-S10-C11 -180°	0.000
2	C1-O2-C3-O4 0°; O2-C3-C5-C6 -180°; N8-C9-S10-C11 1°	0.013
3	C1-O2-C3-O4 0°; O2-C3-C5-C6 1°; N8-C9-S10-C11 179°	0.037
4	C1-O2-C3-O4 0°; O2-C3-C5-C6 0°; N8-C9-S10-C11 0°	0.097